Effects of one substituent, computed (isolated molecules, 298.15 K, machine-learned potential, ±2 kJ/mol):

**Bond dissociation enthalpy**

substituent	molecule	product	bond dissociation enthalpy (kJ/mol)
dimethylamino	CN(C)c1nc(C(C)(C)C)c[nH]1	CN(C)c1nc(C(C)(C)C)[c][nH]1 + [H]	494.5
vinyl	C=Cc1nc(C(C)(C)C)c[nH]1	C=Cc1nc(C(C)(C)C)[c][nH]1 + [H]	501.1
formyl	CC(C)(C)c1c[nH]c(C=O)n1	CC(C)(C)c1[c][nH]c(C=O)n1 + [H]	501.7
isopropyl	CC(C)c1nc(C(C)(C)C)c[nH]1	CC(C)c1nc(C(C)(C)C)[c][nH]1 + [H]	501.8
phenyl	CC(C)(C)c1c[nH]c(-c2ccccc2)n1	CC(C)(C)c1[c][nH]c(-c2ccccc2)n1 + [H]	501.8
cyclopropyl	CC(C)(C)c1c[nH]c(C2CC2)n1	CC(C)(C)c1[c][nH]c(C2CC2)n1 + [H]	502.1
hydroxymethyl	CC(C)(C)c1c[nH]c(CO)n1	CC(C)(C)c1[c][nH]c(CO)n1 + [H]	502.1
chloro	CC(C)(C)c1c[nH]c(Cl)n1	CC(C)(C)c1[c][nH]c(Cl)n1 + [H]	503.1
acetoxy	CC(=O)Oc1nc(C(C)(C)C)c[nH]1	CC(=O)Oc1nc(C(C)(C)C)[c][nH]1 + [H]	503.3
acetamido	CC(=O)Nc1nc(C(C)(C)C)c[nH]1	CC(=O)Nc1nc(C(C)(C)C)[c][nH]1 + [H]	504.4
trifluoromethyl	CC(C)(C)c1c[nH]c(C(F)(F)F)n1	CC(C)(C)c1[c][nH]c(C(F)(F)F)n1 + [H]	504.6
carboxy	CC(C)(C)c1c[nH]c(C(=O)O)n1	CC(C)(C)c1[c][nH]c(C(=O)O)n1 + [H]	504.7

substituent	molecule	product	bond dissociation enthalpy (kJ/mol)
acetamido	CC(=O)NCC(=O)S	CC(=O)N[CH]C(=O)S + [H]	342.0
mercapto	O=C(S)CS	O=C(S)[CH]S + [H]	343.1
hydroxy	O=C(S)CO	O=C(S)[CH]O + [H]	343.4
propynyl	CC#CCC(=O)S	CC#C[CH]C(=O)S + [H]	352.5
cyclopropyl	O=C(S)CC1CC1	O=C(S)[CH]C1CC1 + [H]	370.5
cyano	N#CCC(=O)S	N#C[CH]C(=O)S + [H]	376.8
formyl	O=CCC(=O)S	O=C[CH]C(=O)S + [H]	378.2
allyl	C=CCCC(=O)S	C=CC[CH]C(=O)S + [H]	388.8
tert-butyl	CC(C)(C)CC(=O)S	CC(C)(C)[CH]C(=O)S + [H]	389.7
propargyl	C#CCCC(=O)S	C#CC[CH]C(=O)S + [H]	392.4
chloromethyl	O=C(S)CCCl	O=C(S)[CH]CCl + [H]	392.9
difluoromethyl	O=C(S)CC(F)F	O=C(S)[CH]C(F)F + [H]	406.3

**Deprotonation enthalpy**

substituent	molecule	product	deprotonation enthalpy (kJ/mol)
nitro	CC(C[N+](=O)[O-])CS(C)(=O)=O	CC([CH-][N+](=O)[O-])CS(C)(=O)=O	1423.6
formyl	CC(CC=O)CS(C)(=O)=O	CC([CH-]C=O)CS(C)(=O)=O	1455.0
acetyl	CC(=O)CC(C)CS(C)(=O)=O	CC(=O)[CH-]C(C)CS(C)(=O)=O	1470.5
carboxy	CC(CC(=O)O)CS(C)(=O)=O	CC([CH-]C(=O)O)CS(C)(=O)=O	1477.9
methylsulfonyl	CC(CS(C)(=O)=O)CS(C)(=O)=O	CC([CH-]S(C)(=O)=O)CS(C)(=O)=O	1484.7
methoxycarbonyl	COC(=O)CC(C)CS(C)(=O)=O	COC(=O)[CH-]C(C)CS(C)(=O)=O	1493.2
cyano	CC(CC#N)CS(C)(=O)=O	CC([CH-]C#N)CS(C)(=O)=O	1501.9
carbamoyl	CC(CC(N)=O)CS(C)(=O)=O	CC([CH-]C(N)=O)CS(C)(=O)=O	1505.6